Bonds broken and formed, calculated (gas phase, 298.15 K, bond dissociation enthalpies in kcal/mol, machine-learned potential, ±0.5 kcal/mol)

OCCN1C=CC=CC1 + Cl -> OCCCl + C1=CCNC=C1; broken C-N in OCCN1C=CC=CC1 63.2, Cl-H in Cl 103.0; formed C-Cl in OCCCl 86.0, N-H in C1=CCNC=C1 76.1; ΔH 166.2 - 162.1 = 4.1 kcal/mol